Distorted molecules, calculated positions (Å), displacements from the relaxed shape (Å), forces (kJ/mol/Å, ±0.9) and work on the way back, half of force times distance (kJ/mol). Atoms in the order of the SMILES, hydrogens last

# O=C[C@H](/C=C\CC(=O)O)c1ccncc1

atom x y z dx dy dz Fx Fy Fz work
O1 1.390 0.803 -3.088 0.006 -0.009 -0.056 90.0 175.9 -38.7 -0.6
C2 0.813 -0.021 -2.469 0.023 0.043 -0.012 -130.0 -210.5 37.8 6.2
C3 0.193 0.106 -1.040 -0.009 0.040 0.024 167.5 -37.2 -111.0 2.8
C4 0.327 1.468 -0.504 -0.013 0.009 0.018 156.4 -100.7 -13.7 1.6
C5 -0.645 2.256 -0.138 0.021 -0.009 0.043 -122.1 286.2 70.2 1.1
C6 -2.171 1.966 -0.282 -0.039 0.039 0.035 312.8 -276.9 -199.1 15.0
C7 -2.561 1.101 0.805 0.025 -0.014 -0.060 -142.7 -228.0 379.8 11.6
O8 -2.698 -0.144 0.850 -0.001 -0.059 -0.032 48.4 352.0 -57.7 9.5
O9 -2.768 1.869 1.973 0.055 -0.014 0.030 4.8 -141.5 -147.4 1.1
C10 0.868 -0.926 -0.177 -0.026 0.010 -0.017 50.9 -84.4 134.0 2.2
C11 0.123 -1.790 0.673 -0.048 -0.011 -0.004 188.9 36.6 11.2 4.8
C12 0.874 -2.641 1.552 0.010 0.021 0.055 -65.5 -8.2 -130.5 4.0
N13 2.209 -2.771 1.527 0.013 -0.011 -0.007 -5.3 39.2 23.7 0.3
C14 2.908 -1.950 0.732 0.029 -0.004 0.007 -468.2 94.1 -57.3 7.2
C15 2.276 -1.005 -0.105 -0.007 0.023 0.026 -37.8 -77.0 25.3 0.4
H16 0.681 -1.026 -2.975 0.028 0.031 -0.054 -12.9 35.2 75.7 1.7
H17 -0.810 -0.157 -1.106 0.039 0.070 0.023 -185.2 -63.5 -33.6 6.2
H18 1.372 1.723 -0.385 0.017 -0.091 0.011 -7.8 59.1 12.2 2.7
H19 -0.342 3.289 0.251 0.091 0.056 0.011 -73.7 -156.1 -42.2 8.0
H20 -2.319 1.317 -1.174 0.006 -0.024 0.037 8.5 76.3 23.0 0.5
H21 -2.690 2.838 -0.378 0.026 -0.005 -0.013 -145.0 209.2 7.9 2.5
H22 -3.072 1.214 2.618 -0.019 -0.070 -0.047 13.2 16.6 7.9 0.9
H23 -0.950 -1.698 0.640 -0.042 0.038 -0.062 -13.9 -32.4 33.7 1.4
H24 0.383 -3.373 2.195 0.060 -0.048 0.036 -11.1 42.0 -8.3 1.5
H25 3.903 -1.997 0.749 -0.054 0.039 -0.011 362.3 -40.3 12.7 10.6
H26 2.891 -0.408 -0.749 -0.009 -0.008 0.013 17.6 34.5 -15.7 0.3

Sum of the work: 103.4 kJ/mol. Energy above the relaxed shape: 103.0 kJ/mol

# CP(C)/C=C\C=C/N

atom x y z dx dy dz Fx Fy Fz work
C1 -1.724 1.121 -1.052 0.009 0.029 0.011 -125.3 -150.1 -86.3 3.2
P2 -0.327 0.088 -1.706 0.023 0.011 0.031 -46.3 11.6 -67.5 1.5
C3 -1.308 -1.050 -2.783 0.010 0.020 0.011 53.3 -62.5 -32.9 0.5
C4 -0.074 -1.033 -0.336 -0.005 -0.010 -0.014 60.9 -17.7 137.3 1.0
C5 0.691 -0.702 0.757 0.010 -0.007 0.006 -87.2 24.2 -136.1 0.9
C6 1.381 0.563 0.924 -0.013 0.011 0.004 -43.3 -112.6 -70.9 0.5
C7 2.008 0.914 2.040 0.000 -0.016 -0.019 60.3 139.0 114.8 2.2
N8 2.074 0.226 3.254 0.000 0.022 0.016 -84.2 -97.3 -59.9 1.5
H9 -2.126 1.779 -1.839 0.002 0.046 0.013 19.0 -28.0 22.0 0.5
H10 -2.557 0.459 -0.659 -0.022 -0.011 0.006 85.9 76.7 -39.2 1.5
H11 -1.344 1.712 -0.274 0.004 -0.015 -0.008 41.3 85.0 113.3 1.0
H12 -2.129 -1.521 -2.234 0.014 0.007 0.012 6.0 8.3 -1.7 -0.1
H13 -0.649 -1.864 -3.185 0.016 -0.009 -0.012 -48.3 70.1 35.7 0.9
H14 -1.716 -0.511 -3.637 0.003 0.012 0.009 3.0 2.2 5.8 0.0
H15 -0.546 -2.024 -0.352 -0.012 -0.020 -0.009 15.6 36.4 -2.6 0.4
H16 0.750 -1.419 1.544 -0.020 0.014 0.001 11.8 -45.7 47.7 0.4
H17 1.458 1.189 0.051 -0.006 -0.030 -0.021 3.9 23.5 -1.0 0.4
H18 2.514 1.897 2.031 -0.045 0.038 -0.052 -14.3 -74.6 23.1 1.7
H19 1.352 -0.505 3.402 -0.001 -0.022 0.027 90.5 98.2 -13.6 1.3
H20 2.244 0.782 4.066 0.004 0.033 0.002 -2.7 13.5 12.1 -0.2

Sum of the work: 19.2 kJ/mol. Energy above the relaxed shape: 19.3 kJ/mol

# C=CC[C@H]1COC(=O)[C@@H]1Br

atom x y z dx dy dz Fx Fy Fz work
C1 0.148 -2.518 -1.220 0.000 0.043 -0.013 -235.7 -192.1 -93.8 3.5
C2 -0.523 -1.930 -0.239 -0.001 0.011 -0.001 -88.9 -4.8 29.6 0.0
C3 0.086 -0.940 0.698 0.010 -0.015 0.014 -144.2 41.0 -15.2 1.1
C4 -0.569 0.442 0.555 0.011 -0.013 0.022 -88.5 5.4 -60.1 1.2
C5 0.049 1.488 1.475 -0.003 0.006 0.003 -37.5 32.7 41.5 -0.2
O6 1.200 1.988 0.773 -0.013 0.018 -0.004 -6.4 -1.2 70.3 0.1
C7 1.094 1.743 -0.536 0.002 -0.009 0.017 -30.4 -13.1 -47.0 0.4
O8 1.935 2.040 -1.322 0.003 -0.014 0.024 37.2 9.8 -38.2 0.5
C9 -0.222 1.035 -0.807 0.013 -0.024 0.008 -37.0 2.9 -30.8 0.4
Br10 -1.525 2.453 -1.308 -0.014 0.018 0.024 36.1 -39.4 12.0 0.5
H11 1.154 -2.349 -1.397 -0.046 0.016 -0.021 172.8 38.2 -22.0 3.4
H12 -0.346 -3.307 -1.883 -0.014 -0.024 -0.033 66.1 130.4 96.0 3.6
H13 -1.607 -2.137 -0.090 -0.032 0.021 0.007 89.5 7.8 -14.2 1.4
H14 -0.049 -1.257 1.717 0.007 -0.014 -0.004 -3.5 -21.0 50.9 0.0
H15 1.114 -0.837 0.520 -0.037 0.010 0.014 159.2 -2.0 -24.4 3.1
H16 -1.670 0.344 0.657 -0.015 -0.035 -0.030 63.7 15.3 15.2 1.0
H17 0.380 1.051 2.408 -0.012 -0.002 -0.003 21.8 -3.0 10.7 0.1
H18 -0.613 2.341 1.720 0.001 0.019 0.053 21.7 -46.0 -35.0 1.4
H19 -0.189 0.344 -1.666 -0.013 -0.019 -0.023 3.5 39.1 54.3 1.0

Sum of the work: 22.5 kJ/mol. Energy above the relaxed shape: 22.5 kJ/mol